# Computed geometry (isolated molecules, Å, at the energy minimum)

## N#C/C(O)=C/C(=O)Cc1ccncc1, C10H8N2O2

Rotational constants (GHz): 1.195, 0.376, 0.329

22
C10H8N2O2
N 0.1933 -2.8210 4.0764
C 0.2263 -2.7313 2.9236
C 0.2425 -2.5918 1.4884
O 0.9144 -3.5402 0.8558
C -0.3985 -1.5578 0.8891
C -0.3815 -1.4461 -0.5604
O 0.2174 -2.2647 -1.2611
C -1.0990 -0.2742 -1.1872
C -0.3711 1.0071 -0.8672
C 0.9184 1.2259 -1.3462
C 1.5675 2.4074 -1.0147
N 1.0289 3.3641 -0.2528
C -0.2054 3.1456 0.2017
C -0.9384 1.9954 -0.0724
H 0.8370 -3.3161 -0.1062
H -0.9115 -0.8277 1.4941
H -1.1344 -0.4443 -2.2612
H -2.1170 -0.2278 -0.7991
H 1.4116 0.4886 -1.9657
H 2.5690 2.5978 -1.3775
H -0.6316 3.9279 0.8164
H -1.9378 1.8830 0.3261

## N#C/C(O)=C\C(=O)Cc1ccncc1, C10H8N2O2

Rotational constants (GHz): 1.366, 0.362, 0.340

22
C10H8N2O2
N 1.6780 -2.9491 -3.3441
C 1.7954 -2.2392 -2.4364
C 2.1347 -1.5127 -1.2420
O 3.1776 -2.0205 -0.5464
C 1.4986 -0.4156 -0.8067
C 0.3618 0.1839 -1.5309
O -0.0762 -0.2799 -2.5636
C -0.2507 1.4118 -0.8836
C -0.9032 1.0418 0.4227
C -0.4465 1.5298 1.6411
C -1.0845 1.1327 2.8117
N -2.1226 0.2962 2.8434
C -2.5531 -0.1717 1.6675
C -1.9854 0.1648 0.4463
H 3.5169 -2.8010 -0.9932
H 1.8402 0.0341 0.1150
H -0.9796 1.8188 -1.5810
H 0.5297 2.1543 -0.7102
H 0.3885 2.2162 1.6855
H -0.7450 1.5059 3.7693
H -3.3957 -0.8494 1.7071
H -2.3788 -0.2511 -0.4717